## Conformers, calculated (gas phase, atoms numbered as in the SMILES, hydrogens last, ±0.4 kJ/mol)

### C[C@@H]1C[C@@H](Cc2ncon2)[C@H](C(=O)Br)[C@H](C(=O)O)C1

| conformer | shape | relative energy (kJ/mol) |
| --- | --- | --- |
| 1 | C3-C4-C5-C6 -57°; C4-C5-C6-N7 -61°; C4-C11-C12-O13 -115°; C11-C15-C16-O17 -149°; C15-C16-O18-H32 179°; C1 on C2 equatorial; C5 on C4 axial; C12 on C11 axial; C16 on C15 equatorial | 0.00 |
| 2 | C3-C4-C5-C6 54°; C4-C5-C6-N7 78°; C4-C11-C12-O13 -99°; C11-C15-C16-O17 8°; C15-C16-O18-H32 -178°; C1 on C2 equatorial; C5 on C4 axial; C12 on C11 axial; C16 on C15 equatorial | 7.98 |
| 3 | C3-C4-C5-C6 -61°; C4-C5-C6-N7 -59°; C4-C11-C12-O13 -4°; C11-C15-C16-O17 -175°; C15-C16-O18-H32 176°; C1 on C2 axial; C5 on C4 equatorial; C12 on C11 equatorial; C16 on C15 axial | 12.70 |
| 4 | C3-C4-C5-C6 -65°; C4-C5-C6-N7 -62°; C4-C11-C12-O13 7°; C11-C15-C16-O17 15°; C15-C16-O18-H32 -176° | 19.02 |
| 5 | C3-C4-C5-C6 -63°; C4-C5-C6-N7 90°; C4-C11-C12-O13 -4°; C11-C15-C16-O17 -131°; C15-C16-O18-H32 178° | 22.97 |

### C[C@@H]1C[C@H](Cc2ncon2)[C@@H](C(=O)Br)[C@@H](C(=O)O)C1

| conformer | shape | relative energy (kJ/mol) |
| --- | --- | --- |
| 1 | C3-C4-C5-C6 -66°; C4-C5-C6-N7 -72°; C4-C11-C12-O13 18°; C11-C15-C16-O17 101°; C15-C16-O18-H32 177°; C1 on C2 equatorial; C5 on C4 equatorial; C12 on C11 equatorial; C16 on C15 axial | 0.00 |
| 2 | C3-C4-C5-C6 59°; C4-C5-C6-N7 55°; C4-C11-C12-O13 8°; C11-C15-C16-O17 140°; C15-C16-O18-H32 -178°; C1 on C2 equatorial; C5 on C4 equatorial; C12 on C11 equatorial; C16 on C15 axial | 2.83 |
| 3 | C3-C4-C5-C6 60°; C4-C5-C6-N7 57°; C4-C11-C12-O13 23°; C11-C15-C16-O17 97°; C15-C16-O18-H32 176°; C1 on C2 equatorial; C5 on C4 equatorial; C12 on C11 equatorial; C16 on C15 axial | 3.19 |
| 4 | C3-C4-C5-C6 -67°; C4-C5-C6-N7 90°; C4-C11-C12-O13 8°; C11-C15-C16-O17 142°; C15-C16-O18-H32 -177°; C1 on C2 equatorial; C5 on C4 equatorial; C12 on C11 equatorial; C16 on C15 axial | 3.81 |
| 5 | C3-C4-C5-C6 170°; C4-C5-C6-N7 -69°; C4-C11-C12-O13 37°; C11-C15-C16-O17 74°; C15-C16-O18-H32 177°; C1 on C2 equatorial; C5 on C4 equatorial; C12 on C11 equatorial; C16 on C15 axial | 7.08 |

### C[Si](C)(C)NC[C@@H]1SCC[C@H]1F

| conformer | shape | relative energy (kJ/mol) |
| --- | --- | --- |
| 1 | C1-Si2-N5-C6 -179°; Si2-N5-C6-C7 146°; N5-C6-C7-S8 63° | 0.00 |
| 2 | C1-Si2-N5-C6 -62°; Si2-N5-C6-C7 -135°; N5-C6-C7-S8 -176° | 2.09 |
| 3 | C1-Si2-N5-C6 -59°; Si2-N5-C6-C7 138°; N5-C6-C7-S8 59° | 4.07 |
| 4 | C1-Si2-N5-C6 -63°; Si2-N5-C6-C7 -140°; N5-C6-C7-S8 -56° | 4.77 |
| 5 | C1-Si2-N5-C6 102°; Si2-N5-C6-C7 -96°; N5-C6-C7-S8 70° | 6.12 |

### N#Cc1ccc(/C=C\CC=O)cc1

| conformer | shape | relative energy (kJ/mol) |
| --- | --- | --- |
| 1 | C5-C6-C7-C8 38°; C7-C8-C9-C10 -102°; C8-C9-C10-O11 114° | 0.00 |
| 2 | C5-C6-C7-C8 135°; C7-C8-C9-C10 103°; C8-C9-C10-O11 -13° | 1.20 |
| 3 | C5-C6-C7-C8 136°; C7-C8-C9-C10 -124°; C8-C9-C10-O11 -117° | 5.51 |
| 4 | C5-C6-C7-C8 148°; C7-C8-C9-C10 -44°; C8-C9-C10-O11 148° | 6.74 |

### C[S@@](=O)c1cc(Oc2ccccc2)[nH]n1

| conformer | shape | relative energy (kJ/mol) |
| --- | --- | --- |
| 1 | C1-S2-C4-C5 -110°; C5-C6-O7-C8 -11°; C6-O7-C8-C9 124° | 0.00 |
| 2 | C1-S2-C4-C5 -130°; C5-C6-O7-C8 15°; C6-O7-C8-C9 -129° | 0.05 |
| 3 | C1-S2-C4-C5 -111°; C5-C6-O7-C8 -11°; C6-O7-C8-C9 -64° | 0.16 |
| 4 | C1-S2-C4-C5 -123°; C5-C6-O7-C8 -95°; C6-O7-C8-C9 7° | 2.06 |

### O=C(Oc1nnsn1)[C@@H]1C[C@H](S)NCS1

| conformer | shape | relative energy (kJ/mol) |
| --- | --- | --- |
| 1 | O1-C2-O3-C4 6°; C2-O3-C4-N5 79°; O1-C2-C9-C10 8°; C10-C11-S12-H20 -178°; C2 on C9 equatorial; S12 on C11 equatorial | 0.00 |
| 2 | O1-C2-O3-C4 0°; C2-O3-C4-N5 88°; O1-C2-C9-C10 67°; C10-C11-S12-H20 -42°; C2 on C9 equatorial; S12 on C11 equatorial | 8.63 |
| 3 | O1-C2-O3-C4 5°; C2-O3-C4-N5 77°; O1-C2-C9-C10 -1°; C10-C11-S12-H20 -62°; C2 on C9 equatorial; S12 on C11 equatorial | 9.15 |
| 4 | O1-C2-O3-C4 3°; C2-O3-C4-N5 84°; O1-C2-C9-C10 -109°; C10-C11-S12-H20 -63°; C2 on C9 equatorial; S12 on C11 equatorial | 11.27 |
| 5 | O1-C2-O3-C4 -3°; C2-O3-C4-N5 -81°; O1-C2-C9-C10 -111°; C10-C11-S12-H20 -63°; C2 on C9 equatorial; S12 on C11 equatorial | 11.81 |